# Reaction thermochemistry (computed, isolated molecules, 298.15 K, from a machine-learned potential, ±0.03 eV)

reaction: type, ΔH (eV), Gibbs energy of reaction (eV)
CC(=O)NC1CC(O)OC1=O + water (O) → acetic acid (CC(=O)O) + NC1CC(O)OC1=O: hydrolysis of the C(=O)-N bond, 0.252, 0.187
CC(=O)NC1CC(O)OC1=O + methane (C) → ethane (CC) + O=CNC1CC(O)OC1=O: exchange of groups with methane, 0.486, 0.432
CC(=O)NC1CC(S(C)(=O)=O)OC1=O + water (O) → acetic acid (CC(=O)O) + CS(=O)(=O)C1CC(N)C(=O)O1: hydrolysis of the C(=O)-N bond, 0.220, 0.152
CC(=O)NC1CC(S(C)(=O)=O)OC1=O + chlorine (ClCl) → CC(=O)NC1CC(S(=O)(=O)CCl)OC1=O + hydrogen chloride (Cl): chlorination of a saturated carbon, -0.889, -0.871